# Bond lengths and angles, computed (gas phase, atoms numbered as in the SMILES, hydrogens last)

## C#CCCC(=O)SCC#N

bond	length (Å)
C1#C2	1.205
C2-C3	1.460
C3-C4	1.526
C4-C5	1.508
C5=O6	1.203
C5-S7	1.788
S7-C8	1.807
C8-C9	1.459
C9#N10	1.156

angle	value (degrees)
C1-C2-C3	178.4
C2-C3-C4	111.1
C3-C4-C5	111.6
C4-C5-O6	124.7
C4-C5-S7	112.9
O6-C5-S7	122.4
C5-S7-C8	97.8
S7-C8-C9	112.4
C8-C9-N10	179.4

## O=C(O)N(F)CCO

bond	length (Å)
O1=C2	1.210
C2-O3	1.330
C2-N4	1.379
N4-F5	1.399
N4-C6	1.464
C6-C7	1.526
C7-O8	1.403

angle	value (degrees)
O1-C2-O3	124.4
O1-C2-N4	122.3
O3-C2-N4	113.1
C2-N4-F5	111.0
C2-N4-C6	121.1
F5-N4-C6	108.3
N4-C6-C7	113.5
C6-C7-O8	114.4

## NCc1nccc(Cl)n1

bond	length (Å)
N1-C2	1.449
C2-C3	1.511
C3:N4	1.333
N4:C5	1.336
C5:C6	1.384
C6:C7	1.388
C7-Cl8	1.726
C7:N9	1.317
N9:C3	1.340

angle	value (degrees)
N1-C2-C3	116.3
C2-C3-N4	117.3
C2-C3-N9	116.9
N4-C3-N9	125.8
C3-N4-C5	116.3
N4-C5-C6	122.9
C5-C6-C7	115.2
C6-C7-Cl8	119.4
C6-C7-N9	123.6
Cl8-C7-N9	117.1
C7-N9-C3	116.2

## Cc1ccc(CCN=[N+]=[N-])cc1

bond	length (Å)
C1-C2	1.502
C2:C3	1.394
C3:C4	1.390
C4:C5	1.393
C5-C6	1.503
C6-C7	1.528
C7-N8	1.474
N8=N9	1.233
N9=N10	1.135
C5:C11	1.394
C11:C12	1.389
C12:C2	1.394

angle	value (degrees)
C1-C2-C3	120.9
C1-C2-C12	121.0
C3-C2-C12	118.1
C2-C3-C4	121.0
C3-C4-C5	120.8
C4-C5-C6	121.0
C4-C5-C11	118.2
C6-C5-C11	120.7
C5-C6-C7	112.1
C6-C7-N8	111.9
C7-N8-N9	114.7
N8-N9-N10	173.2
C5-C11-C12	120.9
C11-C12-C2	121.0

## CCc1cocc1OC

bond	length (Å)
C1-C2	1.527
C2-C3	1.493
C3:C4	1.355
C4:O5	1.358
O5:C6	1.368
C6:C7	1.360
C7-O8	1.352
O8-C9	1.416
C7:C3	1.435

angle	value (degrees)
C1-C2-C3	112.2
C2-C3-C4	129.1
C2-C3-C7	126.3
C4-C3-C7	104.5
C3-C4-O5	111.9
C4-O5-C6	106.7
O5-C6-C7	109.3
C6-C7-O8	130.2
C6-C7-C3	107.6
O8-C7-C3	122.2
C7-O8-C9	113.5

## CN(C)CC(C)(C)C1CC1

bond	length (Å)
C1-N2	1.451
N2-C3	1.451
N2-C4	1.462
C4-C5	1.536
C5-C6	1.527
C5-C7	1.526
C5-C8	1.519
C8-C9	1.501
C9-C10	1.508
C10-C8	1.502

angle	value (degrees)
C1-N2-C3	110.4
C1-N2-C4	112.2
C3-N2-C4	112.0
N2-C4-C5	113.7
C4-C5-C6	109.3
C4-C5-C7	107.6
C4-C5-C8	109.3
C6-C5-C7	109.2
C6-C5-C8	108.2
C7-C5-C8	113.2
C5-C8-C9	122.8
C5-C8-C10	123.0
C9-C8-C10	60.3
C8-C9-C10	59.9